Reaction energies (calculated, isolated molecules, 298.15 K, machine-learned potential, ±2 kJ/mol)

reaction: reaction enthalpy (kJ/mol) | Gibbs energy of reaction (kJ/mol)
C#CCC(O)CCC#N → C#CCC=CCC#N + water, O: 55 | 8
propyne, C#CC + CC=CCC#N → C#CCC=CCC#N + methane, C: -6 | 0
C#CCCC(Br)CC#N → C#CCC=CCC#N + hydrogen bromide, Br: 71 | 25
C#CCCC(O)CC#N → C#CCC=CCC#N + water, O: 50 | 1
C#CC(Cl)C(=O)CCO + hydrogen chloride, Cl → C#CCC(=O)CCO + chlorine, ClCl: 99 | 97
C#CCC(O)(O)CCO → C#CCC(=O)CCO + water, O: 30 | -21
ethylacetylene, C#CCC + O=CCCO → C#CCC(=O)CCO + methane, C: -35 | -27
C#CCC(O)(C#N)CCO → C#CCC(=O)CCO + hydrogen cyanide, C#N: 52 | 3
OB(O)c1nccnc1Cl + hydrogen chloride, Cl → OB(O)c1cnccn1 + chlorine, ClCl: 118 | 116
OB(O)c1cnc(Cl)cn1 + hydrogen chloride, Cl → OB(O)c1cnccn1 + chlorine, ClCl: 157 | 154
O=[N+]([O-])c1nccnc1B(O)O + water, O → OB(O)c1cnccn1 + nitric acid, O[N+](=O)[O-]: 128 | 122
O=[N+]([O-])c1cncc(B(O)O)n1 + water, O → OB(O)c1cnccn1 + nitric acid, O[N+](=O)[O-]: 114 | 108